## Calculated isomers (gas phase, 298.15 K)

### C7H7F2NO2 (±0.2 kcal/mol)

isomer: enthalpy above the lowest of these (kcal/mol)
N#CCCOC(=O)/C=C\C(F)F: 1.4
N#CCCOC(=O)/C=C/C(F)F: 0.0

### C8H7ClO2 (±0.2 kcal/mol)

O[C@@H]1O[C@H]1c1ccc(Cl)cc1: 0.8
O[C@@H]1O[C@@H]1c1ccc(Cl)cc1: 0.0

### C12H14F3P (±0.7 kcal/mol)

FC(F)(F)c1ccc(C[P@@H]C2CCC2)cc1: 15.3
C/C(=C\c1ccc(C(F)(F)F)cc1)P(C)C: 1.1
CP(C)C/C=C/c1ccc(C(F)(F)F)cc1: 0.3
C/C(=C\P(C)C)c1ccc(C(F)(F)F)cc1: 0.0

### C9H16F3NO3 (±0.3 kcal/mol)

OC[C@@H]1[C@@H](CO)[C@@H](C(F)(F)F)CC[C@H]1NO: 2.1
OC[C@@H]1[C@@H](CO)[C@@H](C(F)(F)F)CC[C@@H]1NO: 1.1
OC[C@@H]1[C@@H](CO)[C@H](C(F)(F)F)CC[C@@H]1NO: 0.0
OC[C@@H]1[C@@H](CO)[C@H](NO)CC[C@H]1C(F)(F)F: 0.0

### C4H8O2S (±0.3 kcal/mol)

C[S@@](=O)[C@H]1CCO1: 33.3
CS(=O)(=O)C1CC1: 13.7
CS[C@@H]1COCO1: 8.2
CC1(S)OCCO1: 0.0

### C12H14O2 (±0.6 kcal/mol)

CC(=O)COc1cccc(C2CC2)c1: 36.6
CC(=O)c1cccc(OCC2CC2)c1: 33.9
O=C(O)CCc1cccc(C2CC2)c1: 9.9
O=C(O)c1cccc(CC2CCC2)c1: 7.5
C=C(C)c1cccc(CCC(=O)O)c1: 0.0